# Calculated reaction thermochemistry (isolated molecules, 298.15 K, ±0.5 kcal/mol)

| reaction | heat of reaction (kcal/mol) | ΔG (kcal/mol) |
| --- | --- | --- |
| NC(F)C(=O)O + C → CC(N)F + O=CO | 2.0 | 0.3 |
| NC(F)C(=O)O + ClCl → NC(F)(Cl)C(=O)O + Cl | -26.9 | -26.1 |
| NC(F)C(=O)O → NCF + O=C=O | -9.3 | -19.8 |
| NC(F)C(=O)O + CN → CNC(=O)C(N)F + O | -9.1 | -8.6 |